Enthalpies of isomers (calculated, gas phase, 298.15 K)

C13H23N (±3 kJ/mol):

isomer,enthalpy above the lowest of these (kJ/mol)
C1CC[C@H]2C[C@H]3CNCC[C@@H]3C[C@@H]2C1,0
C1CC[C@H]2[C@H](C1)CC[C@H]1CNCC[C@@H]12,7
C1C[C@H]2CC[C@@H]3CC[C@H]3CC[C@H]2CN1,141

C6H8ClNO (±1.7 kJ/mol):

isomer,enthalpy above the lowest of these (kJ/mol)
CC(=O)CC[C@H](Cl)C#N,0
CC(C)c1nc(Cl)co1,5
C=C/C=N/C(=O)CCCl,53
C=C[C@H]1CC(=O)N(Cl)C1,100
CC(C)c1cc(Cl)on1,108
N#C[C@H](Cl)CC[C@@H]1CO1,125
C#CCCN(C=O)CCl,130
C#CC/C(=N\CCl)OC,206

C9H20N2 (±0.9 kJ/mol):

isomer,enthalpy above the lowest of these (kJ/mol)
CC(C)(C)[C@H]1CCC[C@@H](N)N1,0
CC(C)(C)[C@H]1CCC[C@H](N)N1,11

C9H5NO5 (±3 kJ/mol):

isomer,enthalpy above the lowest of these (kJ/mol)
O=C(O)c1ccc2cc([N+](=O)[O-])oc2c1,0
O=CC(=O)C(=O)c1ccc([N+](=O)[O-])cc1,121

C8H9NO (±0.8 kJ/mol):

isomer,enthalpy above the lowest of these (kJ/mol)
C/C(O)=C/c1ccncc1,0
C/C(O)=C\c1ccncc1,7

C15H23N3O3S (±1.3 kJ/mol):

isomer,enthalpy above the lowest of these (kJ/mol)
CC(C)(C)[C@H]1CS[C@@H](C(=O)Oc2ccnnc2)N[C@@H]1CCO,0
CC(C)(C)[C@H]1CS[C@@H](C(=O)Oc2ccnnc2)N[C@H]1CCO,19
CC(C)(C)[C@H]1CS[C@H](C(=O)Oc2ccnnc2)N[C@H]1CCO,19